## Enthalpies of isomers, computed (gas phase, 298.15 K)

### C9H13F3OS2 (±3 kJ/mol)

isomer	enthalpy above the lowest of these (kJ/mol)
C=C[C@@H]1CSC[C@H](OC(F)(F)F)[C@@H]1SC	95
FC(F)(F)O[C@@H]1CSC[C@@H]2SCCC[C@H]21	0

### C12H11ClO2 (±1 kJ/mol)

isomer	enthalpy above the lowest of these (kJ/mol)
C=C/C=C(/C(=O)CO)c1ccc(Cl)cc1	0
C=C/C=C(\C(=O)CO)c1ccc(Cl)cc1	9